A relaxed molecule, calculated positions (Å). Atoms in the order of the SMILES, hydrogens last

{"atoms": ["N", "C", "O", "C", "O", "C", "C", "O", "C", "C", "C", "C", "C", "N", "O", "O", "C", "C", "H", "H", "H", "H", "H", "H", "H", "H", "H", "H"],
 "positions": [[0.88, -4.85, -1.04], [1.32, -3.62, -0.73], [2.24, -3.38, 0.03], [0.57, -2.51, -1.42], [-0.41, -2.9, -2.22], [0.91, -1.21, -1.21], [0.18, -0.16, -1.88], [-0.76, -0.4, -2.65], [0.56, 1.27, -1.59], [0.03, 1.66, -0.23], [-1.34, 1.79, -0.03], [-1.85, 2.12, 1.22], [-0.96, 2.31, 2.26], [-1.49, 2.66, 3.59], [-2.71, 2.76, 3.7], [-0.69, 2.83, 4.49], [0.41, 2.19, 2.1], [0.9, 1.86, 0.85], [0.11, -4.97, -1.68], [1.33, -5.64, -0.62], [-0.81, -2.07, -2.59], [1.72, -1.0, -0.54], [1.64, 1.37, -1.61], [0.12, 1.9, -2.36], [-2.02, 1.64, -0.86], [-2.91, 2.23, 1.39], [1.06, 2.34, 2.95], [1.97, 1.76, 0.7]]}

Bonds of each atom but hydrogen, with their lengths:
N1: C2 1.34, H19 1.01, H20 1.00
C2: N1 1.34, O3 1.22, C4 1.51
O3: C2 1.22
C4: C2 1.51, O5 1.32, C6 1.36
O5: C4 1.32, H21 0.99
C6: C4 1.36, C7 1.44, H22 1.07
C7: C6 1.44, O8 1.24, C9 1.51
O8: C7 1.24
C9: C7 1.51, C10 1.51, H23 1.08, H24 1.09
C10: C9 1.51, C11 1.39, C18 1.40
C11: C10 1.39, C12 1.39, H25 1.08
C12: C11 1.39, C13 1.38, H26 1.08
C13: C12 1.38, N14 1.47, C17 1.38
N14: C13 1.47, O15 1.23, O16 1.22
O15: N14 1.23
O16: N14 1.22
C17: C13 1.38, C18 1.38, H27 1.08
C18: C10 1.40, C17 1.38, H28 1.09

Double bonds: C2=O3, C4=C6, C7=O8, N14=O15
Aromatic bonds: C10:C11, C10:C18, C11:C12, C12:C13, C13:C17, C17:C18

SMILES: NC(=O)/C(O)=C/C(=O)Cc1ccc([N+](=O)[O-])cc1